Relaxed molecules, calculated positions (pm). Atoms in no particular order

atom x y z
P1 111.9 7.0 26.6
C2 -64.1 36.8 -3.8
C3 -291.3 -37.4 -26.1
C4 199.7 246.7 77.1
H5 -254.1 297.4 -46.2
H6 349.2 -140.0 -87.0
H7 237.0 -263.8 -148.2
O8 147.8 -91.1 -90.9
H9 283.2 306.7 42.6
O10 141.0 -39.5 162.0
C11 -117.3 -204.9 12.7
C12 -229.1 192.6 -35.8
C13 -87.3 -320.5 30.1
H14 -59.9 -421.7 46.3
H15 246.5 -230.6 26.9
C16 -156.8 -68.9 -6.0
O17 185.9 138.9 -16.6
H18 -431.1 123.1 -56.9
C19 252.4 -187.4 -72.7
N20 -99.8 164.9 -17.6
H21 220.3 207.4 176.4
H22 -364.6 -116.7 -28.9
H23 108.4 305.5 77.5
C24 -327.9 95.3 -41.4

Bonds of each atom but hydrogen, with their lengths:
P1: C2 181.1, O8 157.2, O10 146.1, O17 157.3
C2: P1 181.1, C16 140.6, N20 133.7
C3: C16 139.6, H22 108.0, C24 138.5
C4: H9 108.5, O17 143.5, H21 108.8, H23 108.6
O8: P1 157.2, C19 143.3
O10: P1 146.1
C11: C13 120.7, C16 142.8
C12: H5 108.2, N20 133.5, C24 138.8
C13: C11 120.7, H14 106.1
C16: C2 140.6, C3 139.6, C11 142.8
O17: P1 157.3, C4 143.5
C19: H6 108.7, H7 108.5, O8 143.3, H15 108.7
N20: C2 133.7, C12 133.5
C24: C3 138.5, C12 138.8, H18 108.0

Double bond: P1=O10
Triple bond: C11#C13
Aromatic bonds: C2:C16, C2:N20, C3:C16, C3:C24, C12:N20, C12:C24

SMILES: C#Cc1cccnc1P(=O)(OC)OC

Atoms in the order of the SMILES: C13, C11, C16, C3, C24, C12, N20, C2, P1, O10, O8, C19, O17, C4

---

atom x y z
C1 -118.2 9.7 -83.5
N2 -282.3 -239.6 -306.5
C3 -231.8 -173.6 -185.5
C4 -251.7 -234.7 -62.9
O5 83.6 222.4 75.0
H6 -112.4 121.2 168.7
O7 -338.2 -347.6 -292.9
H8 -66.8 104.6 -90.1
H9 323.6 182.1 -69.2
C10 287.2 106.5 128.8
H11 -303.7 -329.0 -57.9
C12 -166.0 -52.0 -198.1
H13 243.0 349.8 65.8
C14 357.9 201.3 33.0
O15 338.5 336.2 68.4
H16 -153.6 -7.8 -295.7
H17 112.6 -66.9 192.6
O18 -265.5 -182.8 -413.2
C19 -203.1 -171.4 50.9
H20 465.1 182.8 36.3
H21 -217.9 -217.5 147.6
H22 -117.3 -33.1 254.5
H23 315.3 3.1 108.0
C24 136.8 121.7 120.2
C25 -80.8 17.2 165.0
H26 317.7 129.5 231.0
N27 64.3 17.7 168.0
C28 -136.0 -49.7 41.7

Bonds of each atom but hydrogen, with their lengths:
C1: H8 108.1, C12 138.7, C28 139.7
N2: C3 146.8, O7 122.4, O18 122.0
C3: N2 146.8, C4 138.4, C12 138.8
C4: C3 138.4, H11 107.8, C19 139.0
O5: C24 122.5
O7: N2 122.4
C10: C14 152.2, H23 109.2, C24 151.4, H26 109.1
C12: C1 138.7, C3 138.8, H16 107.9
C14: H9 109.5, C10 152.2, O15 140.8, H20 108.8
O15: H13 96.5, C14 140.8
O18: N2 122.0
C19: C4 139.0, H21 108.1, C28 139.3
C24: O5 122.5, C10 151.4, N27 135.5
C25: H6 108.8, H22 109.0, N27 145.1, C28 150.7
N27: H17 100.5, C24 135.5, C25 145.1
C28: C1 139.7, C19 139.3, C25 150.7

Double bonds: N2=O7, O5=C24
Aromatic bonds: C1:C12, C1:C28, C3:C4, C3:C12, C4:C19, C19:C28

SMILES: O=C(CCO)NCc1ccc([N+](=O)[O-])cc1

Atoms in the order of the SMILES: O5, C24, C10, C14, O15, N27, C25, C28, C19, C4, C3, N2, O7, O18, C12, C1